Calculated reaction enthalpies from bond strengths (isolated molecules, 298.15 K, bond dissociation enthalpies in kcal/mol, machine-learned potential, ±0.6 kcal/mol)

O=C(CC(=O)c1ccccc1)B(O)O + hydrogen chloride, Cl -> chlorobenzene, Clc1ccccc1 + O=CCC(=O)B(O)O: ΔH 16.2 kcal/mol
  broken: C-C in O=C(CC(=O)c1ccccc1)B(O)O 99.3, Cl-H in hydrogen chloride, Cl 103.0
  formed: C-Cl in chlorobenzene, Clc1ccccc1 96.9, C-H in O=CCC(=O)B(O)O 89.2